Geometry (computed, gas phase, Å, at the energy minimum):

41
C16H20N2OS2
C -1.4422 1.3542 -1.6249
H -3.5851 1.2585 0.2514
H -0.9562 -4.1071 0.1862
H -0.9423 -2.7893 -0.9650
C 0.9808 -1.2050 0.4934
O 2.3414 2.6920 -1.6929
C 2.5648 2.9139 -0.3619
C -2.9946 1.9109 0.8895
H -3.0909 2.9350 0.5318
H -1.9161 0.0053 2.4146
N -0.8665 1.4340 -2.8412
H -1.7132 -2.4041 1.9665
C 2.9544 -2.0648 -0.6514
H 0.7967 -3.0664 1.5151
H 0.5930 -0.7283 -0.4113
C -1.5264 1.4881 0.9189
H -1.6830 -0.7302 -0.3850
N -2.0001 -0.8898 0.5621
S 0.3608 -0.3285 1.9505
C -1.8965 -2.3091 0.8951
C 0.6127 -2.6883 0.5077
H -3.4139 1.8565 1.8939
S 1.8056 -3.4831 -0.6339
H 2.8886 -1.5034 1.4298
H 2.8563 -0.1214 0.3266
C 1.0675 2.2159 -1.7714
H 3.9698 -2.4257 -0.5090
C -0.8317 1.6615 -0.4113
H -2.4722 1.0217 -1.6361
C 0.4887 2.1273 -0.5064
H 0.8462 1.9166 -3.9040
H 2.8893 -1.5663 -1.6170
H 3.5385 3.2994 -0.1202
H -2.8549 -2.7872 0.6861
H 1.4481 2.6572 1.4788
C 1.5002 2.5942 0.4074
C -0.8120 -3.0282 0.0949
C 0.3901 1.8581 -2.9250
C 2.5040 -1.1425 0.4735
C -1.3959 0.0473 1.4552
H -1.0042 2.1210 1.6389
SMILES: C[C@H](c1cncc2occc12)[C@H]1NCC[C@H]2SCC[C@@H]2S1

23
C9H11NO2
C -1.7797 -1.2352 0.4068
O -0.1887 -2.1706 2.5206
H 0.3247 2.6884 -1.0668
H -3.4485 -1.1232 -0.9423
C 0.2085 -1.2290 1.8764
H 2.9582 -0.4751 3.3222
N -0.0001 0.3371 0.0239
C -1.9267 0.3268 -1.3917
H 0.8683 0.6812 -3.3143
C 1.1857 1.4148 -2.5735
H 2.3580 -2.1371 3.0591
H -0.7320 2.4070 -2.4479
H 1.6918 2.2270 -3.0924
H -2.1523 -2.0475 1.0109
C 2.0787 -1.1022 3.2388
C -0.6803 0.8303 -1.0159
O 1.3459 -0.5838 2.1244
C -0.5460 -0.6683 0.7087
H 1.8958 0.9356 -1.9024
C -0.0102 1.9355 -1.7803
C -2.4840 -0.7188 -0.6704
H -2.4460 0.7556 -2.2374
H 1.4789 -1.0484 4.1434
SMILES: CCc1cccc(C(=O)OC)n1

25
C11H9N3O2
C 1.7771 -2.1707 -1.0170
C -2.8245 0.7089 -0.3948
H 1.2010 2.1261 0.3794
N -3.7888 0.3717 -1.4707
H 3.3273 -3.3050 -0.0544
H 2.7747 0.6965 1.3641
H 0.7192 1.7950 -1.2911
N -3.3383 0.7592 0.8125
C -0.7098 1.2108 0.1469
H 3.9630 -1.4639 1.4720
H -0.4021 1.5124 2.2629
O -4.8017 1.0449 -1.5301
C -2.4424 1.0433 1.7667
H -2.8187 1.0778 2.7796
C 0.7168 1.4025 -0.2753
C 2.4908 -0.1086 0.6983
C 2.8060 -2.3596 -0.0982
C 3.1626 -1.3264 0.7587
H 1.4966 -2.9704 -1.6876
C 1.1080 -0.9553 -1.0780
N -1.5916 0.9054 -0.8131
O -3.4819 -0.5523 -2.2038
H 0.3034 -0.8118 -1.7875
C -1.1100 1.2824 1.4805
C 1.4629 0.0871 -0.2199
SMILES: O=[N+]([O-])c1nccc(Cc2ccccc2)n1

18
C3H7NO4S3
C -1.4033 -0.9726 -0.9885
S -0.0594 -1.8351 -0.0639
S -0.7970 0.6389 -1.5694
O -1.8854 -1.8105 -1.9881
O 1.6887 1.5613 -1.1770
H -1.3695 0.0952 2.5676
O 1.0752 -0.2755 2.7415
H 1.5017 2.0395 -0.3557
H -2.2362 -0.8007 -0.3145
H -1.4052 1.4576 1.5426
O 1.0706 1.8552 1.4478
H 1.4170 -0.2629 -1.9257
N -1.0197 0.5463 1.7363
C 0.9819 0.3751 -1.1593
C 1.0063 -0.4197 0.1503
H -1.1918 -1.9296 -2.6447
S 0.6057 0.5113 1.6513
H 2.0203 -0.7739 0.3492
SMILES: NS(=O)(=O)[C@H]1S[C@H](O)S[C@H]1O

18
C3H7NO4S3
H -1.4044 1.0711 -0.8902
S 0.6438 1.6050 0.2257
C -0.1735 -0.6683 -1.0450
O 2.7197 0.8757 -1.3062
H -0.6400 0.1642 3.0836
C -0.7087 0.5179 -0.2573
O -2.5329 -1.0500 0.7226
H -0.8872 -1.4921 -1.0189
C 2.0244 0.4679 -0.1756
S 1.3565 -1.2211 -0.2702
S -1.7390 0.0607 1.1477
O 0.0348 -0.1952 -2.3648
H -0.8287 -1.4375 2.5204
O -2.3208 1.2847 1.5917
H 2.0827 0.9166 -2.0294
H 2.7266 0.4910 0.6528
N -0.7243 -0.4612 2.2993
H 0.3711 -0.9297 -2.8862
SMILES: NS(=O)(=O)[C@H]1S[C@H](O)S[C@@H]1O